**Computed conformers (gas phase, atoms numbered as in the SMILES, hydrogens last, machine-learned potential, ±0.1 kcal/mol)**

FC(F)(F)c1ccncc1S:

conformer,shape,energy above the lowest (kcal/mol)
1,F1-C2-C5-C6 8°; C9-C10-S11-H15 10°,0.00
2,F1-C2-C5-C6 121°; C9-C10-S11-H15 163°,0.05

15
FC(F)(F)c1ccncc1S conformer 1, 0.00 kcal/mol
F 2.185 1.349 -1.363
C 1.646 1.154 -0.159
F 1.348 2.358 0.343
F 2.594 0.624 0.620
C 0.430 0.269 -0.228
C 0.104 -0.359 -1.422
C -1.004 -1.191 -1.466
N -1.783 -1.418 -0.406
C -1.468 -0.810 0.731
C -0.372 0.046 0.894
S -0.046 0.806 2.449
H 0.707 -0.202 -2.303
H -1.279 -1.694 -2.382
H -2.120 -1.005 1.574
H -0.941 0.072 3.117

15
FC(F)(F)c1ccncc1S conformer 2, 0.05 kcal/mol
F 2.548 -0.657 -0.090
C 1.375 -1.271 0.095
F 1.395 -1.785 1.336
F 1.329 -2.299 -0.750
C 0.217 -0.331 -0.098
C -0.736 -0.619 -1.068
C -1.785 0.264 -1.269
N -1.937 1.387 -0.563
C -1.034 1.645 0.376
C 0.070 0.832 0.662
S 1.143 1.435 1.920
H -0.654 -1.514 -1.663
H -2.534 0.065 -2.022
H -1.182 2.552 0.950
H 1.785 0.296 2.183

CC(C)[C@@H]1CO[C@H](OS(=O)(=O)O)C1:

conformer,shape,energy above the lowest (kcal/mol)
1,C1-C2-C4-C5 179°; O6-C7-O8-S9 65°; C7-O8-S9-O10 174°; O8-S9-O12-H25 54°; hydrogen bond O12-H···O6 1.94 Å,0.00
2,C1-C2-C4-C5 60°; O6-C7-O8-S9 65°; C7-O8-S9-O10 175°; O8-S9-O12-H25 57°; hydrogen bond O12-H···O6 1.98 Å,1.20
3,C1-C2-C4-C5 53°; O6-C7-O8-S9 62°; C7-O8-S9-O10 40°; O8-S9-O12-H25 52°; hydrogen bond O12-H···O6 1.91 Å,3.20
4,C1-C2-C4-C5 58°; O6-C7-O8-S9 -39°; C7-O8-S9-O10 -43°; O8-S9-O12-H25 -53°; hydrogen bond O12-H···O6 1.89 Å,3.23

N#CCc1cncc(NC(=O)N[C@@H]2NC[C@@H](N)O2)n1:

conformer,shape,energy above the lowest (kcal/mol)
1,C2-C3-C4-C5 140°; C7-C8-N9-C10 -173°; C8-N9-C10-O11 173°; N9-C10-N12-C13 -179°; C10-N12-C13-N14 -69°; hydrogen bond N12-H···N19 1.97 Å,0.00
2,C2-C3-C4-C5 160°; C7-C8-N9-C10 -174°; C8-N9-C10-O11 178°; N9-C10-N12-C13 -174°; C10-N12-C13-N14 -135°; hydrogen bond N12-H···N19 1.92 Å,0.43
3,C2-C3-C4-C5 -121°; C7-C8-N9-C10 8°; C8-N9-C10-O11 -1°; N9-C10-N12-C13 32°; C10-N12-C13-N14 -71°; hydrogen bond N9-H···N14 2.03 Å,2.49
4,C2-C3-C4-C5 -130°; C7-C8-N9-C10 -7°; C8-N9-C10-O11 -3°; N9-C10-N12-C13 -30°; C10-N12-C13-N14 -173°; hydrogen bond N9-H···O18 1.95 Å,3.41
5,C2-C3-C4-C5 76°; C7-C8-N9-C10 -9°; C8-N9-C10-O11 0°; N9-C10-N12-C13 -30°; C10-N12-C13-N14 -177°; hydrogen bond N9-H···O18 1.98 Å,5.30

N[C@@H]1CC[C@@H](Cl)C[C@H]1O:

conformer,shape,energy above the lowest (kcal/mol)
1,H10-N1-C2-C3 -71°; C7-C8-O9-H21 162°; N1 on C2 equatorial; Cl6 on C5 equatorial; O9 on C8 equatorial; hydrogen bond O9-H···N1 2.22 Å,0.00
2,H10-N1-C2-C3 -65°; C7-C8-O9-H21 -66°; N1 on C2 equatorial; Cl6 on C5 equatorial; O9 on C8 equatorial,1.54
3,H10-N1-C2-C3 -160°; C7-C8-O9-H21 -162°; N1 on C2 equatorial; Cl6 on C5 equatorial; O9 on C8 equatorial,1.82
4,H10-N1-C2-C3 -68°; C7-C8-O9-H21 51°; N1 on C2 equatorial; Cl6 on C5 equatorial; O9 on C8 equatorial,1.93
5,H10-N1-C2-C3 68°; C7-C8-O9-H21 -172°; N1 on C2 equatorial; Cl6 on C5 equatorial; O9 on C8 equatorial,2.73